Geometry of NCC/N=C/CC(F)(F)F, C5H9F3N2, calculated (isolated molecules, Å, at the energy minimum)

19
NCC/N=C/CC(F)(F)F
C -0.0126 -0.2208 -2.1674
H -0.9677 0.2640 -2.3514
F 2.2936 0.2656 -2.1609
H 0.8926 -1.3457 -0.4726
H 0.3302 1.3279 1.1815
H -0.7258 -0.3411 3.3346
H 0.5426 1.5404 2.7757
N -0.9751 -0.5925 0.0007
H 0.1493 -1.0015 -2.9105
H 0.0392 -1.7367 1.4709
F 0.9573 1.8231 -1.5064
C 0.0043 -0.7858 -0.7790
C -0.8533 -1.1130 1.3513
F 1.0652 1.3042 -3.5946
H -1.7415 -1.7079 1.5647
C -0.7855 0.0548 2.3212
C 1.0805 0.7978 -2.3582
N 0.4194 0.8361 2.0619
H -1.7125 0.6311 2.2386

Rotational constants (GHz): 2.600, 0.656, 0.594